Geometry, computed (isolated molecules, Å, at the energy minimum):

41
C14H20FN3O3
H 1.2981 -0.5988 2.5418
C 0.5604 -1.1221 1.9315
C 2.2699 -0.1522 -1.4764
H -1.5621 -1.5068 2.1849
H -1.9784 2.8764 -1.2756
C 2.1085 -0.5210 -0.0067
O -0.2319 -1.1545 -0.4113
H -2.6214 -0.0171 -0.5336
H -1.5660 1.2196 2.0551
C -2.7220 0.8693 -1.1538
C -1.8854 2.0184 -0.6056
H 2.0439 1.3845 -2.9213
H -2.3024 -2.7198 -0.1173
O 1.9040 2.2622 1.1292
F 0.8778 -3.0381 -0.9011
N -1.1422 0.4576 1.5519
C 1.7468 1.2210 -1.8839
H -0.8558 -0.4743 3.4449
H -0.2354 0.4471 -2.1765
C 0.8594 -2.5423 2.0779
N 1.1275 -3.6531 2.2537
H 0.0692 2.7251 -0.2146
C -0.0401 0.8395 0.7557
C -0.8442 -0.7110 2.3828
C -0.2853 -2.4891 -0.5365
H 1.7821 -0.9122 -2.0884
O 0.7080 1.7693 2.8588
H -1.3723 -4.2617 -0.6298
H 2.5076 -1.5246 0.1496
N 0.9634 1.7043 1.6656
C 0.2257 1.3626 -1.8104
C -0.3766 1.7594 -0.4556
H -2.2996 2.3467 0.3489
C -1.3908 -3.2068 -0.4177
H 2.6972 0.1521 0.6152
H -3.7729 1.1561 -1.1801
H -2.4283 0.6106 -2.1695
H 2.2273 2.0014 -1.2931
H 3.3353 -0.2096 -1.7054
C 0.6793 -0.5260 0.5118
H -0.0784 2.1581 -2.4952

Structure: C=C(F)O[C@@]12CCCC[C@@H](CC)[C@@]1([N+](=O)[O-])NC[C@H]2C#N

41
C14H20FN3O3
C 2.9846 0.4648 -0.5222
C -3.0598 0.5782 2.0980
C -2.0150 -0.5273 2.1994
H -1.8729 -1.1776 0.1800
H 4.7522 1.5634 -0.5345
H -3.6686 0.5976 3.0002
H -3.7321 0.4153 1.2537
C 1.2018 1.5962 -2.7983
H 1.8950 -2.2194 -0.7648
F 3.2944 -0.2824 -1.5887
H -2.5258 -1.4639 2.4304
H 1.1333 2.3179 -0.8607
H 3.4962 1.9835 0.7912
H 0.5022 -3.8022 0.3878
H -0.9609 -3.1776 -0.3411
H -2.2988 1.4879 -0.0450
H 0.7663 -1.5497 1.5827
O -0.1470 2.5860 1.2282
H -0.6564 -0.9892 -1.9166
C 0.8596 -2.3095 -1.0896
H -2.6111 1.5682 2.0047
C -0.1836 -1.9518 1.2323
C 0.4024 -0.9641 -1.6484
N -0.0049 1.3806 1.3995
N 1.6606 1.6118 -3.8596
C 3.7959 1.4053 -0.0664
H -1.0081 3.0451 -1.2627
H 0.9565 -0.7774 -2.5680
C -0.8947 1.9927 -1.5173
H -0.5947 -2.5365 2.0571
C 0.5895 1.6002 -1.4742
H -1.3484 -0.3274 3.0375
H -1.3201 1.8162 -2.5044
C 0.6209 0.2392 -0.7248
H 0.8600 -3.0182 -1.9195
N -1.5117 1.1046 -0.5395
O 1.8225 0.1123 0.0480
O 0.5437 0.8761 2.3588
C 0.0214 -2.8848 0.0430
C -0.5677 0.4330 0.2717
C -1.1767 -0.8170 0.9420

Structure: C=C(F)O[C@@]12CCCC[C@@H](CC)[C@]1([N+](=O)[O-])NC[C@@H]2C#N

41
C14H20FN3O3
O -1.9167 -0.5183 -1.6380
H 1.6674 0.7412 1.2576
C 0.7652 0.3221 1.7084
C 1.4083 -2.0233 0.7979
C -2.9227 -1.2434 2.5644
H 0.7155 3.6619 0.2189
C 0.5996 -1.8633 -0.4847
N -3.3154 2.7641 1.0289
C 0.8498 -0.6269 -2.6969
H 1.3912 -3.0696 1.1083
C -0.4237 0.7265 0.8216
C -2.0906 -0.2672 2.2432
H -0.7611 3.5212 -0.7560
H -0.4638 -2.0063 -0.2980
H 2.3388 -2.2068 -2.7799
N -1.3922 0.5695 -1.5002
H 1.8477 -0.1788 -0.8775
H 2.9970 -0.5850 -2.9732
H 0.7835 2.0993 -1.8596
C -0.0473 0.6466 -0.6869
C 0.9228 -1.1773 1.9681
C -2.1855 2.5218 1.0078
H 0.0013 -1.2343 -3.0116
C -0.7499 2.2491 1.0082
H -3.3526 -1.2700 3.5499
H -0.0240 -1.5794 2.3302
N 0.6021 1.8890 -0.8903
H 0.7104 0.3559 -3.1571
C -0.0395 2.9724 -0.1541
H 0.6361 0.8167 2.6703
H 2.4536 -1.7815 0.5818
C 0.8463 -0.5114 -1.1641
F -1.7215 0.6683 3.1270
H 0.8996 -2.6476 -1.1815
H -0.3645 2.5773 1.9711
O -1.5671 -0.0942 1.0183
H -3.1862 -1.9757 1.8217
C 2.1495 -1.2264 -3.2163
O -1.8085 1.6170 -1.9728
H 2.1172 -1.3476 -4.2976
H 1.6296 -1.2856 2.7927

Structure: C=C(F)O[C@@]12CCCC[C@@H](CC)[C@]1([N+](=O)[O-])NC[C@H]2C#N

20
C6H7FN4O2
N -1.5411 -2.5766 -1.1174
C 0.7724 1.2221 3.4539
C -0.3777 -0.7032 -0.9806
H 1.4014 2.2192 -0.9822
F -0.3302 -0.8248 3.6419
N 0.5659 0.7665 0.7525
C 0.3562 0.4521 -0.4717
H -1.5824 -2.5487 -3.2155
C -1.2605 -2.0712 -2.3078
C 0.9553 1.3770 -1.5032
H 1.7411 0.8339 -2.0357
H -1.0123 -1.8005 0.7116
H 1.1753 1.9899 2.8206
C 0.1952 0.1593 2.9257
N -0.5482 -0.9207 -2.2815
H 0.8240 1.2940 4.5262
O -0.0018 -0.1820 1.6232
O -0.0131 1.8807 -2.3892
N -0.9720 -1.6904 -0.2864
H -0.3476 1.1233 -2.8844

Structure: C=C(F)O/N=C(/CO)c1ncn[nH]1

17
C6H6FN3O
N 0.0302 2.1687 0.4093
H -2.9561 2.8502 -0.6515
C -2.1883 0.8292 -0.4956
C 1.5025 -2.0308 0.5409
H -1.0321 -0.9723 -0.2101
N 1.2498 0.2426 0.6021
H 2.3367 -3.0083 -1.0743
C 2.0511 -2.0562 -0.6623
H 1.7764 0.8316 1.2368
F 1.2762 -3.1185 1.2597
N -1.0454 2.8681 0.0466
H -3.0887 0.3496 -0.8494
H 2.2177 -1.1413 -1.1995
C -2.1186 2.2213 -0.3869
C 0.0181 0.8490 0.3007
O 1.0472 -0.9868 1.2807
C -1.0768 0.1039 -0.1473

Structure: C=C(F)ONc1cccnn1

25
C8H8BClFNO4S
H -3.2776 -0.9572 -0.3167
C -0.6702 0.2310 0.6564
H 1.2061 1.9279 3.8215
O 0.2602 1.8654 3.9751
H -1.7147 0.2056 0.9241
C 1.9856 0.3608 -0.0248
H 3.0324 0.4257 -0.2804
B -0.4187 1.3218 2.9363
C 1.0982 -0.2320 -0.9221
F 2.6822 0.0137 -2.6223
H -2.0854 1.5249 3.8902
C -0.2632 -0.2696 -0.5720
N -2.9417 -0.4516 -1.1199
C 1.6880 -0.7779 -2.1594
S -1.4957 -0.9005 -1.6958
H -3.1473 0.5339 -1.1502
C 1.5451 0.8568 1.1925
O -1.4715 -2.3243 -1.6059
H 2.0028 -2.1885 -3.6550
C 0.2090 0.8031 1.5856
H 0.6654 -2.5822 -2.4150
C 1.4366 -1.9235 -2.7758
O -1.3221 -0.2144 -2.9293
Cl 2.7683 1.5558 2.2178
O -1.7720 1.1955 3.0450

Structure: C=C(F)c1cc(Cl)c(B(O)O)cc1S(N)(=O)=O